## Conformers (calculated, isolated molecules, atoms numbered as in the SMILES, hydrogens last, ±0.4 kJ/mol)

### FCNc1cccc(S)c1

conformer: shape | energy above the lowest (kJ/mol)
1: F1-C2-N3-C4 -69°; C2-N3-C4-C5 -3°; C7-C8-S9-H17 -6° | 0.0
2: F1-C2-N3-C4 -69°; C2-N3-C4-C5 -179°; C7-C8-S9-H17 -177° | 0.0
3: F1-C2-N3-C4 -70°; C2-N3-C4-C5 180°; C7-C8-S9-H17 -4° | 0.0
4: F1-C2-N3-C4 -70°; C2-N3-C4-C5 -2°; C7-C8-S9-H17 179° | 0.6

### Fc1cccc(NCBr)c1

1: C5-C6-N7-C8 172°; C6-N7-C8-Br9 -69° | 0.0
2: C5-C6-N7-C8 8°; C6-N7-C8-Br9 70° | 0.4
3: C5-C6-N7-C8 -162°; C6-N7-C8-Br9 173° | 24.1

### Fc1cccc(NCS)c1

1: C5-C6-N7-C8 -156°; C6-N7-C8-S9 68°; N7-C8-S9-H17 -64° | 0.0
2: C5-C6-N7-C8 161°; C6-N7-C8-S9 -63°; N7-C8-S9-H17 -74° | 4.4
3: C5-C6-N7-C8 18°; C6-N7-C8-S9 64°; N7-C8-S9-H17 76° | 4.7
4: C5-C6-N7-C8 -164°; C6-N7-C8-S9 173°; N7-C8-S9-H17 67° | 6.7
5: C5-C6-N7-C8 168°; C6-N7-C8-S9 -68°; N7-C8-S9-H17 -167° | 8.5

### N#CCNc1cccc(Br)c1

1: C2-C3-N4-C5 -61°; C3-N4-C5-C6 -18° | 0.0
2: C2-C3-N4-C5 -62°; C3-N4-C5-C6 165° | 0.2
3: C2-C3-N4-C5 -172°; C3-N4-C5-C6 164° | 3.4
4: C2-C3-N4-C5 84°; C3-N4-C5-C6 -21° | 3.8
5: C2-C3-N4-C5 -173°; C3-N4-C5-C6 -19° | 4.1

### N#CCNc1cccc(C(F)(F)F)c1

1: C2-C3-N4-C5 -60°; C3-N4-C5-C6 -18°; C8-C9-C10-F11 148° | 0.0
2: C2-C3-N4-C5 -61°; C3-N4-C5-C6 162°; C8-C9-C10-F11 -154° | 0.4
3: C2-C3-N4-C5 172°; C3-N4-C5-C6 -165°; C8-C9-C10-F11 28° | 3.4
4: C2-C3-N4-C5 -82°; C3-N4-C5-C6 20°; C8-C9-C10-F11 26° | 3.8
5: C2-C3-N4-C5 -173°; C3-N4-C5-C6 -19°; C8-C9-C10-F11 -90° | 4.6

### N#CCNc1cccc(C=O)c1

1: C2-C3-N4-C5 -62°; C3-N4-C5-C6 162°; C8-C9-C10-O11 178° | 0.0
2: C2-C3-N4-C5 60°; C3-N4-C5-C6 19°; C8-C9-C10-O11 -180° | 0.4
3: C2-C3-N4-C5 174°; C3-N4-C5-C6 -165°; C8-C9-C10-O11 179° | 2.4
4: C2-C3-N4-C5 83°; C3-N4-C5-C6 -22°; C8-C9-C10-O11 179° | 4.0
5: C2-C3-N4-C5 173°; C3-N4-C5-C6 18°; C8-C9-C10-O11 0° | 6.7